## Geometry and vibrations of COc1ccc(C2CC2)nn1, C8H10N2O (computed, gas phase, Å, at the energy minimum)

21
COc1ccc(C2CC2)nn1 C8H10N2O
H 2.5982 -2.2361 -1.9293
H -2.2426 -0.9270 1.7559
H 2.5117 -2.0787 -3.7073
N 0.6272 -1.0405 -0.7194
C -2.1729 0.0167 2.2746
H -3.0940 0.4161 2.6700
H -0.3492 2.6369 -0.3170
H -0.1402 -0.4714 2.9718
H -1.4413 2.0464 1.7676
H 0.9526 1.8826 -2.3440
O 1.6549 -0.5604 -2.7155
C -0.4073 0.6315 0.4980
C 0.9646 -0.1589 -1.6354
H -0.9458 0.8821 3.9111
C -0.0591 1.6054 -0.4599
C -0.9021 0.2919 3.0089
N -0.0671 -0.6391 0.3588
C 0.6453 1.2080 -1.5592
C 1.9753 -1.9506 -2.7736
C -1.1798 0.9999 1.7055
H 1.0715 -2.5548 -2.7616

Vibrational wavenumbers, cm⁻¹: 49, 84, 136, 150, 202, 258, 264, 350, 376, 465, 503, 559, 576, 640, 739, 781, 801, 832, 836, 851, 927, 928, 994, 1046, 1054, 1062, 1089, 1091, 1128, 1129, 1185, 1186, 1209, 1213, 1224, 1254, 1339, 1351, 1434, 1460, 1464, 1493, 1504, 1509, 1512, 1601, 1648, 3059, 3139, 3149, 3151, 3170, 3178, 3193, 3218, 3242, 3254
Zero-point energy: 450.0 kJ/mol
Entropy at 298.15 K (vibrations below 60 cm^-1 counted as 60): 408.8 J/(mol K)
Rotational constants (GHz): 3.230, 0.619, 0.543